**Computed conformers (isolated molecules, atoms numbered as in the SMILES, hydrogens last, ±0.1 kcal/mol)**

O/C(=C\Br)CBr:

conformer,shape,energy above the lowest (kcal/mol)
1,H7-O1-C2-C3 2°; O1-C2-C5-Br6 71°,0.00
2,H7-O1-C2-C3 0°; O1-C2-C5-Br6 -180°,0.88
3,H7-O1-C2-C3 -158°; O1-C2-C5-Br6 -58°,2.55

O=C(Cc1ccc([N+](=O)[O-])cc1)NCCCl:

conformer,shape,energy above the lowest (kcal/mol)
1,O1-C2-C3-C4 -84°; C2-C3-C4-C5 -113°; C6-C7-N8-O9 1°; O1-C2-N13-C14 11°; C2-N13-C14-C15 74°,0.00
2,O1-C2-C3-C4 112°; C2-C3-C4-C5 -62°; C6-C7-N8-O9 0°; O1-C2-N13-C14 -13°; C2-N13-C14-C15 -73°,0.01
3,O1-C2-C3-C4 -77°; C2-C3-C4-C5 -122°; C6-C7-N8-O9 180°; O1-C2-N13-C14 -6°; C2-N13-C14-C15 -79°,0.32
4,O1-C2-C3-C4 71°; C2-C3-C4-C5 -109°; C6-C7-N8-O9 178°; O1-C2-N13-C14 -11°; C2-N13-C14-C15 -77°,0.51
5,O1-C2-C3-C4 -120°; C2-C3-C4-C5 -116°; C6-C7-N8-O9 180°; O1-C2-N13-C14 -6°; C2-N13-C14-C15 -77°,0.77